Relaxed molecules, calculated positions (Å). Atoms in the order of the SMILES, hydrogens last

C=C[C@@H](N/C=C\[SiH3])C(F)F

C3 [C@@H]: H14, N4, C8 clockwise seen from C2
C5=C6 Z: N4 and Si7 on the same side

atom x y z
C1 1.897 2.118 -0.085
C2 2.131 0.942 -0.666
C3 1.322 -0.303 -0.425
N4 0.129 -0.039 0.334
C5 -0.501 -1.040 1.043
C6 -1.781 -1.040 1.464
Si7 -3.038 0.254 1.103
C8 1.002 -0.974 -1.756
F9 0.379 -2.157 -1.533
F10 2.153 -1.250 -2.425
H11 1.098 2.249 0.630
H12 2.521 2.971 -0.305
H13 2.950 0.836 -1.364
H14 1.928 -1.024 0.131
H15 -0.470 0.680 -0.044
H16 0.160 -1.864 1.289
H17 -2.067 -1.894 2.063
H18 -4.329 -0.352 0.722
H19 -3.277 1.154 2.250
H20 -2.575 1.101 -0.024
H21 0.364 -0.368 -2.401

NC(=O)C[C@@H](C(=O)O)C(F)F

C5 [C@@H]: H16, C6, C9 clockwise seen from C4

atom x y z
N1 -1.568 -2.001 1.284
C2 -1.267 -1.111 0.323
O3 -1.813 -1.139 -0.774
C4 -0.235 -0.068 0.687
C5 0.648 0.341 -0.501
C6 0.047 1.425 -1.397
O7 0.654 2.426 -1.676
O8 -1.173 1.186 -1.862
C9 1.999 0.805 0.002
F10 1.844 1.699 1.010
F11 2.663 -0.264 0.532
H12 -1.109 -1.995 2.173
H13 -2.282 -2.683 1.100
H14 0.400 -0.442 1.489
H15 -0.766 0.801 1.079
H16 0.831 -0.534 -1.131
H17 -1.486 0.300 -1.567
H18 2.615 1.255 -0.769

Fc1ccc(C2=CCCC2)cc1

atom x y z
F1 1.957 3.580 2.725
C2 1.415 2.585 2.000
C3 0.448 1.785 2.586
C4 -0.112 0.764 1.833
C5 0.283 0.534 0.510
C6 -0.293 -0.555 -0.287
C7 -0.931 -1.643 0.173
C8 -1.331 -2.577 -0.934
C9 -1.176 -1.699 -2.187
C10 -0.161 -0.618 -1.792
C11 1.253 1.375 -0.044
C12 1.830 2.402 0.697
H13 0.142 1.974 3.604
H14 -0.881 0.146 2.275
H15 -1.087 -1.871 1.219
H16 -0.660 -3.440 -0.962
H17 -2.342 -2.967 -0.818
H18 -0.876 -2.263 -3.068
H19 -2.132 -1.224 -2.407
H20 -0.361 0.341 -2.270
H21 0.860 -0.906 -2.066
H22 1.571 1.224 -1.065
H23 2.583 3.051 0.277

N#CCC(=N)B(O)O

atom x y z
N1 -0.216 3.076 -0.135
C2 0.218 2.100 0.307
C3 0.783 0.855 0.830
C4 0.510 -0.301 -0.117
N5 1.411 -0.866 -0.826
B6 -0.956 -0.893 -0.267
O7 -1.187 -1.868 -1.171
O8 -1.926 -0.406 0.543
H9 0.320 0.655 1.796
H10 1.855 0.988 0.975
H11 2.333 -0.450 -0.693
H12 -0.365 -2.081 -1.629
H13 -2.781 -0.810 0.386

CC(CC(=O)O)=[N+]=[N-]

atom x y z
C1 -1.794 0.146 0.399
C2 -0.563 -0.701 0.297
C3 0.536 -0.408 -0.668
C4 1.302 0.857 -0.339
O5 1.148 1.545 0.632
O6 2.207 1.133 -1.301
N7 -0.359 -1.623 1.182
N8 -0.199 -2.456 1.949
H9 -1.543 1.164 0.697
H10 -2.308 0.188 -0.563
H11 -2.484 -0.265 1.131
H12 0.145 -0.296 -1.681
H13 1.257 -1.225 -0.710
H14 2.656 1.943 -1.027

C[S@@](=O)C(=O)C(=O)C1CC1

atom x y z
C1 -0.897 0.153 -2.843
S2 -1.127 1.686 -1.913
O3 -2.522 2.114 -2.117
C4 -1.119 0.827 -0.262
O5 -2.120 0.786 0.389
C6 0.236 0.290 0.217
O7 1.193 0.420 -0.518
C8 0.270 -0.341 1.540
C9 1.274 -1.466 1.723
C10 1.547 -0.148 2.341
H11 0.079 -0.267 -2.618
H12 -1.708 -0.529 -2.596
H13 -0.958 0.438 -3.890
H14 -0.669 -0.390 2.068
H15 0.961 -2.282 2.354
H16 1.840 -1.728 0.842
H17 2.295 0.474 1.875
H18 1.426 -0.038 3.407

CC(=O)C/C=C\[C@@H](O)C(C)C

C7 [C@@H]: H19, O8, C9 clockwise seen from C6
C5=C6 Z: C4 and C7 on the same side

atom x y z
C1 0.228 -2.641 -3.085
C2 -0.252 -1.965 -1.830
O3 -1.363 -1.489 -1.749
C4 0.758 -1.880 -0.693
C5 0.147 -1.779 0.673
C6 -0.415 -0.685 1.191
C7 -0.566 0.637 0.499
O8 -1.901 0.762 0.025
C9 -0.287 1.813 1.426
C10 1.130 1.732 1.981
C11 -0.510 3.134 0.703
H12 0.376 -3.703 -2.884
H13 -0.497 -2.516 -3.882
H14 1.195 -2.234 -3.383
H15 1.426 -2.738 -0.758
H16 1.373 -1.004 -0.923
H17 0.127 -2.694 1.252
H18 -0.871 -0.750 2.174
H19 0.133 0.701 -0.347
H20 -2.046 0.002 -0.551
H21 -1.001 1.739 2.252
H22 1.327 2.572 2.647
H23 1.859 1.775 1.170
H24 1.299 0.811 2.536
H25 -0.343 3.972 1.380
H26 -1.519 3.198 0.305
H27 0.193 3.232 -0.128

C=CC[C@@H](C(=O)O)C(F)(F)F

C4 [C@@H]: H17, C5, C8 clockwise seen from C3

atom x y z
C1 0.724 0.229 2.587
C2 1.127 0.557 1.361
C3 0.202 1.031 0.283
C4 0.068 -0.018 -0.825
C5 -0.633 -1.253 -0.291
O6 -1.641 -1.236 0.359
O7 0.020 -2.378 -0.625
C8 -0.699 0.531 -2.013
F9 -0.917 -0.417 -2.930
F10 -1.880 1.038 -1.669
F11 -0.001 1.508 -2.606
H12 -0.318 0.304 2.869
H13 1.423 -0.122 3.332
H14 2.175 0.462 1.097
H15 -0.787 1.228 0.693
H16 0.578 1.954 -0.161
H17 1.046 -0.309 -1.208
H18 -0.489 -3.111 -0.255